# Proton affinity by substituent (calculated, isolated molecules, 298.15 K, ±0.6 kcal/mol)

substituent	molecule	product	proton affinity (kcal/mol)
fluoro	CN(Cc1ccc(F)cc1)C(=O)CF	CN(Cc1ccc(F)cc1)C(=[OH+])CF	214.9
H	CC(=O)N(C)Cc1ccc(F)cc1	CC(=[OH+])N(C)Cc1ccc(F)cc1	217.7
silyl	CN(Cc1ccc(F)cc1)C(=O)C[SiH3]	CN(Cc1ccc(F)cc1)C(=[OH+])C[SiH3]	219.5
methylthio	CSCC(=O)N(C)Cc1ccc(F)cc1	CSCC(=[OH+])N(C)Cc1ccc(F)cc1	221.6
2-furyl	CN(Cc1ccc(F)cc1)C(=O)Cc1ccco1	CN(Cc1ccc(F)cc1)C(=[OH+])Cc1ccco1	222.1
allyl	C=CCCC(=O)N(C)Cc1ccc(F)cc1	C=CCCC(=[OH+])N(C)Cc1ccc(F)cc1	223.5